# Bonds broken and formed (calculated, gas phase, 298.15 K, bond dissociation enthalpies in kJ/mol, ±1.8 kJ/mol)

CC#CPC + ClCl → CPC#CCCl + Cl
Broken: C-H in CC#CPC 374, Cl-Cl in ClCl 242
Formed: C-Cl in CPC#CCCl 286, H-Cl in Cl 431
ΔH = 616 - 717 = -101 kJ/mol